Proton affinities (computed, isolated molecules, 298.15 K, machine-learned potential, ±0.02 eV)

C#CCC(=O)NCS

ion formed        atom  proton affinity (eV)
C#CCC(=[OH+])NCS  O     9.006

C#CCCC(=O)NC

ion formed        atom  proton affinity (eV)
C#CCCC(=[OH+])NC  O     9.487

C#CCCC(=O)NCN

ion formed          atom  proton affinity (eV)
C#CCCC(=[OH+])NCN   O     9.682
C#CCCC(=O)NC[NH3+]  N     9.682

C#CCNC(=O)CBr

ion formed         atom  proton affinity (eV)
C#CCNC(=[OH+])CBr  O     8.914

C#CCNC(=O)CC#N

ion formed          atom  proton affinity (eV)
C#CCNC(=[OH+])CC#N  O     8.603
C#CCNC(=O)CC#[NH+]  N     8.140

C#CCNC(=O)CC=O

ion formed          atom  proton affinity (eV)
C#CCNC(=[OH+])CC=O  O     9.214

C#CCNC(=O)CCC

ion formed         atom  proton affinity (eV)
C#CCNC(=[OH+])CCC  O     9.267

C#CCNC(=O)CCO

ion formed         atom  proton affinity (eV)
C#CCNC(=[OH+])CCO  O     9.482

C#CCNC(=O)CCl

ion formed         atom  proton affinity (eV)
C#CCNC(=[OH+])CCl  O     8.875

C#CCNC(=O)CF

ion formed        atom  proton affinity (eV)
C#CCNC(=[OH+])CF  O     8.793

C#CCNC(=O)CSC

ion formed         atom  proton affinity (eV)
C#CCNC(=[OH+])CSC  O     9.259

C=C(C)CC(=O)NCN

ion formed            atom  proton affinity (eV)
C=C(C)CC(=[OH+])NCN   O     9.661
C=C(C)CC(=O)NC[NH3+]  N     9.638